Electron affinities of radicals, calculated (gas phase, 298.15 K, ±0.03 eV)

{"radical": "[C]#CCC1CCC=C1Oc1ccccc1", "anion": "[C-]#CCC1CCC=C1Oc1ccccc1", "electron_affinity_ev": 3.184}